Conformers (computed, gas phase, atoms numbered as in the SMILES, hydrogens last, from a machine-learned potential, ±0.1 kcal/mol)

C=C[C@H](OC/C=C\CC#N)C(=C)C:

conformer	shape	energy above the lowest (kcal/mol)
1	C1-C2-C3-O4 3°; C2-C3-O4-C5 169°; C3-O4-C5-C6 -68°; O4-C5-C6-C7 -45°; C6-C7-C8-C9 -144°	0.00
2	C1-C2-C3-O4 15°; C2-C3-O4-C5 76°; C3-O4-C5-C6 77°; O4-C5-C6-C7 19°; C6-C7-C8-C9 -128°	0.37
3	C1-C2-C3-O4 4°; C2-C3-O4-C5 171°; C3-O4-C5-C6 179°; O4-C5-C6-C7 95°; C6-C7-C8-C9 115°	0.88
4	C1-C2-C3-O4 -121°; C2-C3-O4-C5 73°; C3-O4-C5-C6 176°; O4-C5-C6-C7 9°; C6-C7-C8-C9 -102°	0.96
5	C1-C2-C3-O4 11°; C2-C3-O4-C5 82°; C3-O4-C5-C6 -179°; O4-C5-C6-C7 13°; C6-C7-C8-C9 -106°	1.16

C=C[C@H](OC/C=C\CC#N)C(C)=O:

conformer	shape	energy above the lowest (kcal/mol)
1	C1-C2-C3-O4 -125°; C2-C3-O4-C5 79°; C3-O4-C5-C6 157°; O4-C5-C6-C7 -33°; C6-C7-C8-C9 -49°	0.00
2	C1-C2-C3-O4 3°; C2-C3-O4-C5 169°; C3-O4-C5-C6 -70°; O4-C5-C6-C7 113°; C6-C7-C8-C9 121°	0.52
3	C1-C2-C3-O4 -2°; C2-C3-O4-C5 163°; C3-O4-C5-C6 177°; O4-C5-C6-C7 -14°; C6-C7-C8-C9 101°	1.13
4	C1-C2-C3-O4 -140°; C2-C3-O4-C5 172°; C3-O4-C5-C6 -71°; O4-C5-C6-C7 117°; C6-C7-C8-C9 110°	1.14
5	C1-C2-C3-O4 -130°; C2-C3-O4-C5 168°; C3-O4-C5-C6 179°; O4-C5-C6-C7 -65°; C6-C7-C8-C9 -131°	1.28

C=C[C@H](OC/C=C\CC#N)C(N)=O:

conformer	shape	energy above the lowest (kcal/mol)
1	C1-C2-C3-O4 -1°; C2-C3-O4-C5 88°; C3-O4-C5-C6 -170°; O4-C5-C6-C7 8°; C6-C7-C8-C9 -81°	0.00
2	C1-C2-C3-O4 -1°; C2-C3-O4-C5 162°; C3-O4-C5-C6 169°; O4-C5-C6-C7 -107°; C6-C7-C8-C9 102°	0.75
3	C1-C2-C3-O4 -113°; C2-C3-O4-C5 77°; C3-O4-C5-C6 -178°; O4-C5-C6-C7 16°; C6-C7-C8-C9 -87°	0.84
4	C1-C2-C3-O4 -28°; C2-C3-O4-C5 -65°; C3-O4-C5-C6 -174°; O4-C5-C6-C7 5°; C6-C7-C8-C9 70°; hydrogen bond N12-H···N10 2.19 Å	1.43
5	C1-C2-C3-O4 -2°; C2-C3-O4-C5 161°; C3-O4-C5-C6 174°; O4-C5-C6-C7 -116°; C6-C7-C8-C9 -114°	2.11

C=C[C@H](OC/C=C/CC#N)OC(F)(F)F:

conformer	shape	energy above the lowest (kcal/mol)
1	C1-C2-C3-O4 125°; C2-C3-O4-C5 166°; C3-O4-C5-C6 -72°; O4-C5-C6-C7 124°; C6-C7-C8-C9 2°	0.00
2	C1-C2-C3-O4 -128°; C2-C3-O4-C5 166°; C3-O4-C5-C6 -82°; O4-C5-C6-C7 -8°; C6-C7-C8-C9 0°	0.28
3	C1-C2-C3-O4 -128°; C2-C3-O4-C5 174°; C3-O4-C5-C6 -171°; O4-C5-C6-C7 -119°; C6-C7-C8-C9 2°	0.62
4	C1-C2-C3-O4 -124°; C2-C3-O4-C5 164°; C3-O4-C5-C6 -79°; O4-C5-C6-C7 -10°; C6-C7-C8-C9 -121°	0.64
5	C1-C2-C3-O4 -129°; C2-C3-O4-C5 169°; C3-O4-C5-C6 -73°; O4-C5-C6-C7 122°; C6-C7-C8-C9 -122°	0.64

C=C[C@H](OC/C=C\CC#N)OC(F)(F)F:

conformer	shape	energy above the lowest (kcal/mol)
1	C1-C2-C3-O4 -123°; C2-C3-O4-C5 177°; C3-O4-C5-C6 -66°; O4-C5-C6-C7 -38°; C6-C7-C8-C9 118°	0.00
2	C1-C2-C3-O4 -129°; C2-C3-O4-C5 173°; C3-O4-C5-C6 -173°; O4-C5-C6-C7 -125°; C6-C7-C8-C9 131°	1.68
3	C1-C2-C3-O4 -129°; C2-C3-O4-C5 172°; C3-O4-C5-C6 178°; O4-C5-C6-C7 116°; C6-C7-C8-C9 118°	1.96
4	C1-C2-C3-O4 -17°; C2-C3-O4-C5 -69°; C3-O4-C5-C6 -102°; O4-C5-C6-C7 119°; C6-C7-C8-C9 110°	2.01

C=C[C@H](OC/C=C/CC#N)c1ccco1:

conformer	shape	energy above the lowest (kcal/mol)
1	C1-C2-C3-O4 5°; C2-C3-O4-C5 -179°; C3-O4-C5-C6 84°; O4-C5-C6-C7 -138°; C6-C7-C8-C9 -134°	0.00
2	C1-C2-C3-O4 139°; C2-C3-O4-C5 175°; C3-O4-C5-C6 87°; O4-C5-C6-C7 -134°; C6-C7-C8-C9 -132°	0.97
3	C1-C2-C3-O4 -121°; C2-C3-O4-C5 163°; C3-O4-C5-C6 -80°; O4-C5-C6-C7 -7°; C6-C7-C8-C9 -119°	1.01
4	C1-C2-C3-O4 -121°; C2-C3-O4-C5 165°; C3-O4-C5-C6 -79°; O4-C5-C6-C7 -9°; C6-C7-C8-C9 -119°	1.02
5	C1-C2-C3-O4 -119°; C2-C3-O4-C5 69°; C3-O4-C5-C6 177°; O4-C5-C6-C7 -1°; C6-C7-C8-C9 122°	1.88